Molecules in contact (computed, isolated molecules, best geometry found, against the relaxed molecules far apart, ±0.004 eV)

pair	energy gained on contact (eV)	closest contact
c1c[nH]cn1 (imidazole) with CN(C)C (trimethylamine)	0.394	H···N 1.91 Å
Nc1ccccc1 (aniline) with O=S=O (sulfur dioxide)	0.277	N···S 2.67 Å
C/C(S)=C/N with C (methane)	0.067	H···H 2.46 Å
COCOCCl with CC(N)=O (acetamide)	0.327	O···H 1.98 Å
CCO (ethanol) with S=C=S (carbon disulfide)	0.097	H···S 2.77 Å
CC(C)=O (acetone) with Fc1ccccc1 (fluorobenzene)	0.182	H···F 2.77 Å

22
c1c[nH]cn1 and CN(C)C, energy gained on contact 0.394 eV
C -2.712 -1.123 -2.416
C -1.647 -0.297 -2.180
N -1.236 -0.576 -0.902
C -2.060 -1.546 -0.432
N -2.966 -1.906 -1.314
H -3.309 -1.199 -3.307
H -1.162 0.444 -2.789
H -0.457 -0.145 -0.394
H -1.958 -1.956 0.558
C 0.692 -0.065 2.003
N 0.974 0.505 0.694
C 2.235 -0.010 0.182
C 1.015 1.957 0.773
H 1.464 0.197 2.740
H 0.645 -1.151 1.926
H -0.268 0.301 2.363
H 2.179 -1.093 0.093
H 2.428 0.409 -0.804
H 3.077 0.244 0.840
H 1.814 2.308 1.440
H 1.186 2.372 -0.219
H 0.063 2.331 1.147

17
Nc1ccccc1 and O=S=O, energy gained on contact 0.277 eV
N -0.953 1.684 0.441
C -0.388 0.393 0.464
C 0.881 0.195 1.003
C 1.469 -1.061 0.952
C 0.804 -2.127 0.355
C -0.456 -1.922 -0.196
C -1.052 -0.669 -0.148
H -1.961 1.676 0.414
H -0.626 2.274 1.191
H 1.408 1.027 1.451
H 2.453 -1.204 1.374
H 1.265 -3.102 0.313
H -0.979 -2.740 -0.672
H -2.024 -0.507 -0.595
O -0.970 1.532 -2.647
S -0.116 2.468 -1.973
O 1.244 2.084 -1.727

17
C/C(S)=C/N and C, energy gained on contact 0.067 eV
C -0.267 0.896 1.947
C -0.193 1.077 0.462
S 1.305 1.744 -0.216
C -1.208 0.771 -0.361
N -1.171 0.794 -1.744
H -1.264 0.570 2.243
H -0.038 1.825 2.468
H 0.451 0.148 2.287
H 1.918 0.582 -0.488
H -2.133 0.397 0.062
H -0.405 1.335 -2.119
H -2.049 0.990 -2.191
C 1.012 -2.225 -0.472
H 0.416 -1.604 -1.136
H 0.416 -3.068 -0.133
H 1.888 -2.594 -0.998
H 1.324 -1.639 0.388